Relaxed molecules: calculated positions (Å); atoms in the order of the SMILES, hydrogens last

**O=C[C@H]1C[C@H]1/C=C\[C@@H]1CO1**

| atom | x (Å) | y (Å) | z (Å) |
| --- | --- | --- | --- |
| O1 | -2.782 | 1.214 | -1.288 |
| C2 | -2.644 | 0.011 | -1.294 |
| C3 | -1.396 | -0.686 | -1.671 |
| C4 | -0.356 | 0.060 | -2.457 |
| C5 | -0.065 | -0.251 | -1.027 |
| C6 | -0.031 | 0.836 | -0.033 |
| C7 | 0.694 | 0.847 | 1.092 |
| C8 | 1.571 | -0.231 | 1.576 |
| C9 | 1.842 | -0.381 | 3.008 |
| O10 | 2.819 | 0.200 | 2.150 |
| H11 | -3.480 | -0.644 | -0.999 |
| H12 | -1.499 | -1.749 | -1.834 |
| H13 | 0.177 | -0.486 | -3.220 |
| H14 | -0.605 | 1.086 | -2.685 |
| H15 | 0.600 | -1.083 | -0.853 |
| H16 | -0.645 | 1.699 | -0.257 |
| H17 | 0.659 | 1.724 | 1.726 |
| H18 | 1.669 | -1.117 | 0.961 |
| H19 | 1.375 | 0.308 | 3.702 |
| H20 | 2.096 | -1.357 | 3.402 |

Double bonds: O1=C2, C6=C7

**C/C(C[S@](C)=O)=N/O**

| atom | x (Å) | y (Å) | z (Å) |
| --- | --- | --- | --- |
| C1 | 0.256 | 2.086 | 0.294 |
| C2 | -0.519 | 0.852 | -0.035 |
| C3 | -0.108 | 0.038 | -1.218 |
| S4 | 1.348 | -1.022 | -0.911 |
| C5 | 0.692 | -1.938 | 0.482 |
| O6 | 2.431 | -0.160 | -0.380 |
| N7 | -1.500 | 0.557 | 0.734 |
| O8 | -2.147 | -0.631 | 0.334 |
| H9 | 0.195 | 2.794 | -0.533 |
| H10 | -0.140 | 2.549 | 1.193 |
| H11 | 1.306 | 1.828 | 0.429 |
| H12 | -0.903 | -0.617 | -1.564 |
| H13 | 0.220 | 0.688 | -2.030 |
| H14 | 1.491 | -2.602 | 0.802 |
| H15 | 0.431 | -1.245 | 1.280 |
| H16 | -0.180 | -2.506 | 0.164 |
| H17 | -2.875 | -0.675 | 0.958 |

Double bonds: C2=N7, S4=O6